# Conformers, computed (isolated molecules, atoms numbered as in the SMILES, hydrogens last, machine-learned potential, ±0.1 kcal/mol)

## COC(=O)[C@H]1CCC[C@H](C(=O)N[C@H]2CC[C@@H]3[C@H](C2)C[C@@H]3O)N1C=O

conformer: shape | ΔE (kcal/mol)
1: C1-O2-C3-O4 0°; O2-C3-C5-C6 60°; C8-C9-C10-O11 -15°; C9-C10-N12-C13 174°; C10-N12-C13-C14 156°; hydrogen bond N12-H···O24 2.01 Å | 0.00
2: C1-O2-C3-O4 0°; O2-C3-C5-C6 -145°; C8-C9-C10-O11 -10°; C9-C10-N12-C13 176°; C10-N12-C13-C14 -62°; hydrogen bond N12-H···O24 1.97 Å | 1.41
3: C1-O2-C3-O4 -1°; O2-C3-C5-C6 73°; C8-C9-C10-O11 90°; C9-C10-N12-C13 -179°; C10-N12-C13-C14 87° | 2.37
4: C1-O2-C3-O4 -1°; O2-C3-C5-C6 80°; C8-C9-C10-O11 37°; C9-C10-N12-C13 -179°; C10-N12-C13-C14 -63° | 3.27
5: C1-O2-C3-O4 -6°; O2-C3-C5-C6 -172°; C8-C9-C10-O11 44°; C9-C10-N12-C13 171°; C10-N12-C13-C14 148° | 3.33

## COC(=O)[C@H]1CCC[C@H]([C@H](CCO)Cc2nnon2)C1

1: C1-O2-C3-O4 -1°; O2-C3-C5-C6 -167°; C8-C9-C10-C11 -72°; C9-C10-C11-C12 151°; C10-C11-C12-O13 65°; C3 on C5 axial; C10 on C9 equatorial | 0.00
2: C1-O2-C3-O4 -1°; O2-C3-C5-C6 -165°; C8-C9-C10-C11 -73°; C9-C10-C11-C12 160°; C10-C11-C12-O13 -67°; C3 on C5 axial; C10 on C9 equatorial | 0.72
3: C1-O2-C3-O4 0°; O2-C3-C5-C6 -169°; C8-C9-C10-C11 57°; C9-C10-C11-C12 173°; C10-C11-C12-O13 -51°; C3 on C5 axial; C10 on C9 equatorial | 2.20
4: C1-O2-C3-O4 0°; O2-C3-C5-C6 50°; C8-C9-C10-C11 -179°; C9-C10-C11-C12 -176°; C10-C11-C12-O13 -165°; C3 on C5 axial; C10 on C9 equatorial | 2.26
5: C1-O2-C3-O4 0°; O2-C3-C5-C6 50°; C8-C9-C10-C11 63°; C9-C10-C11-C12 53°; C10-C11-C12-O13 167°; C3 on C5 axial; C10 on C9 equatorial | 3.01

## COC(=O)[C@H]1CCC[C@H]([C@@H](CCO)Cc2nnon2)C1

1: C1-O2-C3-O4 0°; O2-C3-C5-C6 -168°; C8-C9-C10-C11 175°; C9-C10-C11-C12 -53°; C10-C11-C12-O13 -170°; C3 on C5 axial; C10 on C9 equatorial | 0.00
2: C1-O2-C3-O4 1°; O2-C3-C5-C6 -165°; C8-C9-C10-C11 61°; C9-C10-C11-C12 -107°; C10-C11-C12-O13 -62°; C3 on C5 axial; C10 on C9 equatorial | 0.26
3: C1-O2-C3-O4 0°; O2-C3-C5-C6 52°; C8-C9-C10-C11 71°; C9-C10-C11-C12 -154°; C10-C11-C12-O13 -172°; C3 on C5 axial; C10 on C9 equatorial | 1.55
4: C1-O2-C3-O4 2°; O2-C3-C5-C6 -21°; C8-C9-C10-C11 170°; C9-C10-C11-C12 -57°; C10-C11-C12-O13 77°; C3 on C5 axial; C10 on C9 equatorial | 1.93
5: C1-O2-C3-O4 0°; O2-C3-C5-C6 -174°; C8-C9-C10-C11 -77°; C9-C10-C11-C12 63°; C10-C11-C12-O13 169°; C3 on C5 axial; C10 on C9 equatorial | 2.19